Isomers, computed (gas phase, 298.15 K):

**C9H16N2O (±0.9 kJ/mol)**

| isomer | ΔH relative to the lowest isomer listed (kJ/mol) |
| --- | --- |
| C1CN[C@H]2CN[C@@H]3CCO[C@]32C1 | 178.2 |
| C1CN[C@H]2CN[C@H]3CCO[C@@]32C1 | 78.4 |
| C1CN[C@H]2CN[C@H]3CCO[C@]32C1 | 8.5 |
| C1CN[C@H]2CN[C@@H]3CCO[C@@]32C1 | 0.0 |

**C9H17NO (±2 kJ/mol)**

| isomer | ΔH relative to the lowest isomer listed (kJ/mol) |
| --- | --- |
| CN(C)[C@H]1CO[C@H](C2CC2)C1 | 190.5 |
| CN(C)[C@H]1C[C@H](C2CC2)CO1 | 174.2 |
| C=C[C@H]1CCC[C@@H](N(C)C)O1 | 129.9 |
| NC[C@H]1CCC[C@@H](C2CC2)O1 | 115.6 |
| CC(=O)[C@H]1CCN(C(C)C)C1 | 46.4 |
| CC(C)(C)[C@H]1CC[C@H](N)C1=O | 0.0 |

**C9H14O2 (±2 kJ/mol)**

| isomer | ΔH relative to the lowest isomer listed (kJ/mol) |
| --- | --- |
| C#C[C@H]1C[C@H](CCO)[C@H](O)C1 | 186.6 |
| C=C(OCC)C1(C(C)=O)CC1 | 151.8 |
| C=C[C@]12CCCO[C@H]1OCC2 | 108.4 |
| C1CO[C@H]2C[C@H]3O[C@H]3C[C@@H]2C1 | 108.1 |
| COC(=O)[C@H]1C[C@@H]2CC[C@@H]2C1 | 50.0 |
| COC(=O)[C@H]1C[C@H]2CCC[C@H]21 | 45.4 |
| C[C@]12CC[C@H](C=O)[C@H]1CCO2 | 32.8 |
| CC(=O)[C@H]1CCC[C@]1(C)C=O | 18.8 |
| O=C[C@]1(O)C[C@@H]2CCC[C@@H]2C1 | 9.2 |
| CC(=O)C1(C(C)=O)CCCC1 | 0.0 |

**C5H5ClO2 (±1.5 kJ/mol)**

| isomer | ΔH relative to the lowest isomer listed (kJ/mol) |
| --- | --- |
| COc1cocc1Cl | 54.4 |
| COc1ccc(Cl)o1 | 33.9 |
| OCc1cocc1Cl | 7.3 |
| O=C(Cl)C(=O)C1CC1 | 1.2 |
| OCc1ccc(Cl)o1 | 0.0 |